Bond dissociation enthalpy by substituent, calculated (isolated molecules, 298.15 K, from a machine-learned potential, ±2 kJ/mol)

substituent: molecule | product | bond dissociation enthalpy (kJ/mol)
cyclopropyl: CC(CC1CC1)C(=O)O | CC(CC1CC1)C([O])=O + [H] | 456
mercapto: CC(CS)C(=O)O | CC(CS)C([O])=O + [H] | 458
fluoro: CC(CF)C(=O)O | CC(CF)C([O])=O + [H] | 460
chloro: CC(CCl)C(=O)O | CC(CCl)C([O])=O + [H] | 461
methoxycarbonyl: COC(=O)CC(C)C(=O)O | COC(=O)CC(C)C([O])=O + [H] | 461